# Bond dissociation enthalpy by substituent (calculated, gas phase, 298.15 K, machine-learned potential, ±0.02 eV)

substituent	molecule	product	bond dissociation enthalpy (eV)
bromo	O=C(CO)NCBr	O=C([CH]O)NCBr + [H]	3.647
methylsulfonyl	CS(=O)(=O)CNC(=O)CO	CS(=O)(=O)CNC(=O)[CH]O + [H]	3.651
hydroxy	O=C(CO)NCO	O=C([CH]O)NCO + [H]	3.659
mercapto	O=C(CO)NCS	O=C([CH]O)NCS + [H]	3.660
acetoxy	CC(=O)OCNC(=O)CO	CC(=O)OCNC(=O)[CH]O + [H]	3.667
carbamoyl	NC(=O)CNC(=O)CO	NC(=O)CNC(=O)[CH]O + [H]	3.669
4-pyridyl	O=C(CO)NCc1ccncc1	O=C([CH]O)NCc1ccncc1 + [H]	3.675
acetyl	CC(=O)CNC(=O)CO	CC(=O)CNC(=O)[CH]O + [H]	3.684
cyclopropyl	O=C(CO)NCC1CC1	O=C([CH]O)NCC1CC1 + [H]	3.686
methyl	CCNC(=O)CO	CCNC(=O)[CH]O + [H]	3.686
methoxycarbonyl	COC(=O)CNC(=O)CO	COC(=O)CNC(=O)[CH]O + [H]	3.687
tert-butyl	CC(C)(C)CNC(=O)CO	CC(C)(C)CNC(=O)[CH]O + [H]	3.687

substituent	molecule	product	bond dissociation enthalpy (eV)
methyl	CC1CCOCC1	CC1C[CH]OCC1 + [H]	4.068
nitro	O=[N+]([O-])C1CCOCC1	O=[N+]([O-])C1C[CH]OCC1 + [H]	4.108
acetamido	CC(=O)NC1CCOCC1	CC(=O)NC1C[CH]OCC1 + [H]	4.152
isopropyl	CC(C)C1CCOCC1	CC(C)C1C[CH]OCC1 + [H]	4.157
cyclopropyl	C1CC(C2CC2)CCO1	[CH]1CC(C2CC2)CCO1 + [H]	4.161
H	C1CCOCC1	[CH]1CCCCO1 + [H]	4.163
formyl	O=CC1CCOCC1	O=CC1C[CH]OCC1 + [H]	4.165
phenyl	c1ccc(C2CCOCC2)cc1	[CH]1CC(c2ccccc2)CCO1 + [H]	4.166
hydroxy	OC1CCOCC1	OC1C[CH]OCC1 + [H]	4.167
methoxycarbonyl	COC(=O)C1CCOCC1	COC(=O)C1C[CH]OCC1 + [H]	4.170
trifluoromethyl	FC(F)(F)C1CCOCC1	FC(F)(F)C1C[CH]OCC1 + [H]	4.177
methylthio	CSC1CCOCC1	CSC1C[CH]OCC1 + [H]	4.226